**Calculated conformers (isolated molecules, atoms numbered as in the SMILES, hydrogens last, from a machine-learned potential, ±0.1 kcal/mol)**

F[C@@H]1CC[C@H](C(F)(F)F)[C@@H]2CN[C@@]3(F)CSCC[C@@H]3[C@@]2(Cl)SC1

conformer,shape,relative energy (kcal/mol)
1,C4-C5-C6-F7 -176°; C5 on C10 equatorial; F14 on C13 axial; C15 on C13 equatorial; C18 on C19 equatorial; Cl21 on C20 axial; S22 on C20 equatorial; N12 on C13 equatorial; F14 on C13 axial; C20 on C19 equatorial,0.00
2,C4-C5-C6-F7 65°,3.69

OC[C@H]1C[C@@H](/N=N/c2ncccn2)C1

conformer,shape,relative energy (kcal/mol)
1,H15-O1-C2-C3 -61°; O1-C2-C3-C4 70°; C4-C5-N6-N7 -130°; N6-N7-C8-N9 55°,0.00
2,H15-O1-C2-C3 61°; O1-C2-C3-C4 -174°; C4-C5-N6-N7 -14°; N6-N7-C8-N9 122°,0.07
3,H15-O1-C2-C3 -178°; O1-C2-C3-C4 -52°; C4-C5-N6-N7 -131°; N6-N7-C8-N9 57°,0.12
4,H15-O1-C2-C3 -178°; O1-C2-C3-C4 70°; C4-C5-N6-N7 -131°; N6-N7-C8-N9 56°,0.17
5,H15-O1-C2-C3 -179°; O1-C2-C3-C4 69°; C4-C5-N6-N7 -128°; N6-N7-C8-N9 -55°,0.18

CC[C@@H]1C[C@@H]1/C=C/CN

conformer,shape,relative energy (kcal/mol)
1,C1-C2-C3-C4 151°; C4-C5-C6-C7 147°; C6-C7-C8-N9 -122°; C7-C8-N9-H23 -177°,0.00
2,C1-C2-C3-C4 154°; C4-C5-C6-C7 12°; C6-C7-C8-N9 115°; C7-C8-N9-H23 63°,0.63
3,C1-C2-C3-C4 -84°; C4-C5-C6-C7 21°; C6-C7-C8-N9 121°; C7-C8-N9-H23 176°,0.89
4,C1-C2-C3-C4 -81°; C4-C5-C6-C7 20°; C6-C7-C8-N9 -118°; C7-C8-N9-H23 -63°,0.99

CC[C@@H]1C[C@@H]1/C=C\CN

conformer,shape,relative energy (kcal/mol)
1,C1-C2-C3-C4 151°; C4-C5-C6-C7 151°; C6-C7-C8-N9 116°; C7-C8-N9-H23 -53°,0.00
2,C1-C2-C3-C4 152°; C4-C5-C6-C7 154°; C6-C7-C8-N9 -126°; C7-C8-N9-H23 64°,0.03
3,C1-C2-C3-C4 159°; C4-C5-C6-C7 60°; C6-C7-C8-N9 -129°; C7-C8-N9-H23 65°,1.32
4,C1-C2-C3-C4 -84°; C4-C5-C6-C7 57°; C6-C7-C8-N9 -125°; C7-C8-N9-H23 64°,1.35
5,C1-C2-C3-C4 -86°; C4-C5-C6-C7 -151°; C6-C7-C8-N9 -126°; C7-C8-N9-H23 -177°,1.42

CC[C@@H]1C[C@H]1/C=C/CN

conformer,shape,relative energy (kcal/mol)
1,C1-C2-C3-C4 155°; C4-C5-C6-C7 93°; C6-C7-C8-N9 121°; C7-C8-N9-H23 176°,0.00
2,C1-C2-C3-C4 154°; C4-C5-C6-C7 93°; C6-C7-C8-N9 116°; C7-C8-N9-H23 -53°,0.08
3,C1-C2-C3-C4 -83°; C4-C5-C6-C7 34°; C6-C7-C8-N9 123°; C7-C8-N9-H23 -65°,0.40
4,C1-C2-C3-C4 154°; C4-C5-C6-C7 31°; C6-C7-C8-N9 117°; C7-C8-N9-H23 65°,0.41
5,C1-C2-C3-C4 -83°; C4-C5-C6-C7 33°; C6-C7-C8-N9 1°; C7-C8-N9-H23 59°,0.73

C=CN(C(=O)O)[N+](=O)[O-]

conformer,shape,relative energy (kcal/mol)
1,C1-C2-N3-C4 -179°; C2-N3-C4-O5 0°; N3-C4-O6-H13 0°; C2-N3-N7-O8 -180°; hydrogen bond O6-H···O8 1.59 Å,0.00
2,C1-C2-N3-C4 0°; C2-N3-C4-O5 0°; N3-C4-O6-H13 -1°; C2-N3-N7-O8 1°; hydrogen bond O6-H···O9 1.60 Å,0.27
3,C1-C2-N3-C4 178°; C2-N3-C4-O5 -4°; N3-C4-O6-H13 -179°; C2-N3-N7-O8 -57°,2.23
4,C1-C2-N3-C4 -5°; C2-N3-C4-O5 22°; N3-C4-O6-H13 -180°; C2-N3-N7-O8 28°,2.61
5,C1-C2-N3-C4 -178°; C2-N3-C4-O5 170°; N3-C4-O6-H13 178°; C2-N3-N7-O8 -59°,3.13